# Calculated isomers (isolated molecules, 298.15 K, machine-learned potential, ±0.6 kcal/mol)

## C5H10F2O

isomer: relative enthalpy (kcal/mol)
COCCCC(F)F: 0.0
COC[C@H](F)CCF: 7.7

## C7H13NO3

CCCC(=O)NCOC(C)=O: 0.0
CCCC(=O)NCC(=O)OC: 6.0
CC(=O)CCC(=O)NCCO: 10.1
COCCC(=O)NC[C@H]1CO1: 53.5
COCCNC(=O)C[C@H]1CO1: 54.3

## C11H10N4O

CC(=O)Nc1ccnc(-c2ccncc2)n1: 0.0
COc1[nH]c(N)c2c1cnc1ccncc12: 29.4

## C12H14N2

NCc1ccc2cccc(CN)c2c1: 0.0
CN(C)c1ccc2cccc(N)c2c1: 3.1
CN(C)c1cccc2ccc(N)cc12: 3.7
CCc1cc(-c2ccc(C)cc2)n[nH]1: 5.1
NCc1ccc(Cc2ccccc2)[nH]1: 5.7
CCc1cc(Cc2ccccc2)[nH]n1: 9.4
CCc1cc(Cc2ccccc2)n[nH]1: 9.7
NCc1cccc2cc(C3CC3)[nH]c12: 15.7
NCc1cc2cccc(C3CC3)c2[nH]1: 16.8
NCc1ccc2c(C3CC3)c[nH]c2c1: 20.9
C=Cc1c[nH]c2cc(N(C)C)ccc12: 21.9
C=Cc1ccc2c(N(C)C)c[nH]c2c1: 23.2